Isomers (computed, gas phase, 298.15 K)

**C4H5NO6 (±2 kJ/mol)**

isomer	enthalpy above the lowest of these (kJ/mol)
O=C(C[C@@H]1CO1)OO[N+](=O)[O-]	401
O=C[C@@H](O)C(=O)OC[N+](=O)[O-]	0
CC(=O)CC(=O)OO[N+](=O)[O-]	284
O=CCOC(=O)[C@@H](O)[N+](=O)[O-]	1

**C8H12O2 (±0.8 kJ/mol)**

isomer	enthalpy above the lowest of these (kJ/mol)
C=CC/C=C/O[C@@H](O)C=C	2
C=CC/C=C\O[C@@H](O)C=C	0

**C5H11N3O (±1.7 kJ/mol)**

isomer	enthalpy above the lowest of these (kJ/mol)
NC(=O)[C@@H]1CCN(N)C1	111
C=C(C)NC(=O)NCN	45
C=C[C@@H](N)C(=O)NCN	85
C=CCNC(=O)C(N)N	81
NC(=O)N1CC[C@@H](N)C1	0

**C12H23NO2S (±1.1 kJ/mol)**

isomer	enthalpy above the lowest of these (kJ/mol)
C[C@@H](CO[C@@H]1CCSCO1)[C@H]1CCCCN1	0
C[C@@H](CO[C@H]1CCSCO1)[C@H]1CCCCN1	1
C[C@@H](CO[C@@H]1CCSCO1)[C@@H]1CCCCN1	11
C[C@@H](CO[C@H]1CCSCO1)[C@@H]1CCCCN1	18

**C7H11BrN5OP (±1 kJ/mol)**

isomer	enthalpy above the lowest of these (kJ/mol)
C=C(Nc1nc(Br)n[nH]1)[P@@](C)C/C=N/O	3
C=C(Nc1nc(Br)n[nH]1)[P@@](C)C/C=N\O	0

**C6H11BO3 (±0.8 kJ/mol)**

isomer	enthalpy above the lowest of these (kJ/mol)
C=C(/C=C\B(O)O)CCO	0
C=C(/C=C/B(O)O)CCO	1